Tautomeric equilibria, calculated (gas phase, 298.15 K, ±1.9 to 4 kJ/mol)

tautomer A                                             tautomer B                                          ΔH (A to B) (kJ/mol)  ΔG (A to B) (kJ/mol)
N#CC(=C1NC=CO1)C1CCCCN1                                N#CC(c1ncco1)C1CCCCN1                               -49                   -50
N#CC1(C(F)F)CCN=C2C=CNC=C21                            N#CC1(C(F)F)CCNc2ccncc21                            -47                   -46
N#CC1(CN)CCNCCC1=C(O)C=c1ccsc1=CO                      N#CC1(CN)CCNCCC1C(=O)Cc1ccsc1C=O                    -129                  -130
N#CC1(CN)CCNCCC1C(=O)C=c1ccsc1=CO                      N#CC1(CN)CCNCCC1C(=O)Cc1ccsc1C=O                    -93                   -92
N#CC1(CN)CCNCCC1C(O)=Cc1ccsc1C=O                       N#CC1(CN)CCNCCC1C(=O)Cc1ccsc1C=O                    2                     -1
N#CC1(CN)CCNCCC1C(=O)C=C1C=CSC1C=O                     N#CC1(CN)CCNCCC1C(=O)Cc1ccsc1C=O                    -73                   -71
N#CC1CCC(N=C2C=CC(C=O)C([N+](=O)[O-])=C2Cl)(C(=O)O)C1  N#CC1CCC(Nc2ccc(C=O)c([N+](=O)[O-])c2Cl)(C(=O)O)C1  -130                  -129
N#CC1CCC(N=C2C=CC(=CO)C([N+](=O)[O-])=C2Cl)(C(=O)O)C1  N#CC1CCC(Nc2ccc(C=O)c([N+](=O)[O-])c2Cl)(C(=O)O)C1  -99                   -105
N#CC1CCCC1(O)NC(=O)c1nnc[nH]1                          N#CC1CCCC1(O)NC(=O)c1ncn[nH]1                       -25                   -25
N#CC1CCCC1(O)NC(=O)c1nc[nH]n1                          N#CC1CCCC1(O)NC(=O)c1ncn[nH]1                       -13                   -13
N#CC1CCCC1(O)N=C(O)c1nnc[nH]1                          N#CC1CCCC1(O)NC(=O)c1ncn[nH]1                       -77                   -76
N#CC1CCCC1(O)NC(=O)C1N=CN=N1                           N#CC1CCCC1(O)NC(=O)c1ncn[nH]1                       -144                  -143
N#CC1CSc2[nH]cnc21                                     N#CC1CSc2nc[nH]c21                                  0                     1